## Computed reaction enthalpies from bond strengths (gas phase, 298.15 K, bond dissociation enthalpies in kcal/mol, from a machine-learned potential, ±0.6 kcal/mol)

CC(=O)OCNC(=O)OCOC(C)=O + ClCl (chlorine) -> CC(=O)OCl + CC(=O)OCOC(=O)NCCl
Broken: O-C in CC(=O)OCNC(=O)OCOC(C)=O 85.8, Cl-Cl in ClCl (chlorine) 57.8
Formed: O-Cl in CC(=O)OCl 47.0, C-Cl in CC(=O)OCOC(=O)NCCl 78.8
ΔH = 143.6 - 125.8 = 17.8 kcal/mol